Distorted molecules, computed positions (Å), displacements from the relaxed shape (Å), forces (kcal/mol/Å, ±0.2) and work on the way back, half of force times distance (kcal/mol). Atoms in the order of the SMILES, hydrogens last

**C=C[C@H]([SiH3])O/C=C/SC**

{"atoms": ["C", "C", "C", "Si", "O", "C", "C", "S", "C", "H", "H", "H", "H", "H", "H", "H", "H", "H", "H", "H", "H"],
 "positions": [[-2.071, 1.071, -0.128], [-1.22, 0.357, 0.777], [-0.831, -0.987, 0.804], [-1.898, -1.657, 2.231], [0.522, -1.135, 1.451], [1.599, -0.639, 0.437], [1.296, -0.28, -0.91], [2.689, -0.074, -1.857], [2.651, 1.786, -2.408], [-2.649, 0.223, -0.831], [-2.703, 2.048, -0.236], [-1.014, 1.325, 1.472], [-0.849, -1.316, -0.117], [-1.59, -1.048, 3.42], [-1.228, -3.289, 2.428], [-2.953, -1.798, 1.627], [2.715, -0.795, 0.847], [0.296, -0.032, -1.425], [1.513, 1.908, -2.834], [2.768, 2.108, -1.624], [3.441, 1.928, -3.135]],
 "displacements": [[0.082, 0.098, 0.033], [0.04, -0.184, 0.047], [-0.021, -0.106, -0.043], [-0.078, 0.131, 0.061], [-0.034, -0.15, 0.186], [0.093, 0.014, 0.081], [-0.029, -0.021, 0.001], [-0.032, -0.026, 0.094], [0.085, 0.075, -0.083], [-0.088, -0.088, 0.083], [-0.201, 0.054, -0.082], [-0.154, 0.11, -0.008], [0.09, 0.082, -0.005], [0.13, 0.004, -0.022], [0.082, -0.128, 0.095], [0.269, 0.019, -0.086], [0.219, -0.025, 0.075], [-0.05, 0.081, -0.082], [-0.086, -0.013, -0.058], [0.074, -0.199, -0.199], [0.091, -0.027, -0.097]],
 "forces": [[-49.0, -116.8, -32.7], [-67.8, 239.2, -16.6], [51.7, 14.7, 151.4], [193.8, -97.1, 21.2], [44.2, 32.9, -89.9], [-35.2, -22.2, 3.8], [-19.1, 4.3, 66.4], [37.0, 15.9, -42.0], [-125.9, -188.1, -321.0], [34.2, 53.5, 24.1], [48.2, -36.9, 25.9], [18.9, -75.2, -7.4], [-5.5, -61.2, -102.3], [-0.8, 33.3, 41.5], [-28.0, 56.7, -3.9], [-178.4, -13.7, -71.5], [-68.2, 10.7, -23.3], [34.5, -15.5, 33.7], [71.5, 2.7, 21.0], [48.7, 162.3, 322.2], [-4.8, 0.4, -0.5]],
 "work": [[8.3], [23.8], [4.6], [13.3], [11.6], [1.6], [-0.3], [2.8], [-0.9], [2.9], [6.9], [5.6], [2.5], [0.4], [5.0], [21.1], [8.5], [2.9], [3.7], [46.4], [0.2]]}

Sum of the work: 170.6 kcal/mol. Energy above the relaxed shape: 171.8 kcal/mol

**C=CC/C=C/[C@H](C=O)N(C)C**

{"atoms": ["C", "C", "C", "C", "C", "C", "C", "O", "N", "C", "C", "H", "H", "H", "H", "H", "H", "H", "H", "H", "H", "H", "H", "H", "H", "H"],
 "positions": [[-1.918, 0.386, -3.262], [-2.994, -0.466, -2.362], [-2.469, -0.608, -0.85], [-1.184, 0.013, -0.467], [-0.336, -0.466, 0.134], [1.108, 0.193, 0.407], [1.98, 0.076, -0.848], [2.341, 0.966, -1.641], [1.604, -0.287, 1.753], [2.828, 0.405, 2.112], [0.432, -0.127, 2.593], [-2.285, 0.401, -4.338], [-0.994, 0.609, -3.023], [-4.058, -0.675, -2.777], [-2.341, -1.679, -0.786], [-3.469, -0.202, -0.429], [-1.451, 1.343, -0.513], [-0.294, -1.485, -0.099], [0.649, 1.352, 0.443], [2.396, -0.965, -0.761], [3.384, 0.298, 1.174], [2.616, 1.577, 2.04], [3.199, 0.054, 2.848], [0.895, -0.572, 3.642], [-0.268, -0.872, 2.347], [0.378, 1.019, 2.925]],
 "displacements": [[0.115, 0.162, 0.046], [-0.141, -0.102, 0.078], [0.088, -0.02, 0.131], [0.154, -0.115, 0.03], [-0.098, 0.011, 0.186], [0.103, -0.064, 0.045], [-0.043, 0.056, -0.107], [0.045, 0.139, -0.048], [0.062, -0.032, 0.137], [0.08, -0.07, 0.132], [-0.136, 0.021, -0.098], [0.029, 0.058, 0.006], [0.066, 0.015, -0.011], [-0.244, 0.054, 0.007], [0.112, -0.019, 0.008], [-0.045, 0.06, -0.029], [-0.09, 0.13, 0.021], [-0.109, 0.077, -0.083], [-0.152, 0.014, 0.045], [-0.087, 0.02, -0.036], [-0.117, -0.084, -0.025], [0.065, 0.031, -0.099], [0.041, -0.004, -0.049], [-0.107, -0.017, 0.039], [0.058, -0.158, -0.102], [0.102, 0.123, 0.043]],
 "forces": [[-246.8, -123.8, -7.3], [132.6, 100.4, -64.9], [-82.3, -13.8, -66.0], [-374.9, 308.8, -184.5], [372.5, -150.2, 147.1], [-92.7, 73.9, 15.4], [35.0, 13.2, 15.9], [-32.2, -55.9, 45.9], [-28.5, -0.2, -74.8], [-141.4, 151.9, -261.4], [118.2, 23.2, 127.0], [19.8, 10.2, 33.7], [99.4, 23.2, 36.1], [49.9, 6.8, 23.8], [-12.0, -12.1, 18.7], [49.0, -17.7, 18.2], [34.1, -83.4, 0.6], [7.9, -51.4, 21.6], [42.3, -49.4, 6.1], [4.2, 10.3, -29.0], [19.7, -5.3, 16.5], [12.1, -45.0, 25.7], [113.5, -91.4, 217.0], [-31.2, 21.5, -45.0], [-37.7, 6.6, -8.4], [-30.6, -50.3, -28.1]],
 "work": [[24.4], [17.0], [7.8], [49.4], [5.4], [6.8], [1.2], [5.7], [6.0], [28.2], [14.0], [-0.7], [-3.3], [5.8], [0.5], [1.9], [6.9], [3.3], [3.4], [-0.4], [1.1], [1.6], [2.8], [-0.6], [1.2], [5.3]]}

Sum of the work: 194.8 kcal/mol. Energy above the relaxed shape: 205.7 kcal/mol